# Conformers, calculated (gas phase, atoms numbered as in the SMILES, hydrogens last, machine-learned potential, ±0.004 eV)

## C=C/C=C\c1ccco1

conformer: shape | ΔE (eV)
- 1: C1-C2-C3-C4 180°; C3-C4-C5-C6 180° | 0.000
- 2: C1-C2-C3-C4 -174°; C3-C4-C5-C6 24° | 0.044
- 3: C1-C2-C3-C4 -180°; C3-C4-C5-C6 0° | 0.058
- 4: C1-C2-C3-C4 47°; C3-C4-C5-C6 3° | 0.223
- 5: C1-C2-C3-C4 -42°; C3-C4-C5-C6 178° | 0.235

17
C=C/C=C\c1ccco1 conformer 1, 0.000 eV
C 0.044 -0.349 3.412
C 0.040 -0.242 2.075
C -0.416 0.962 1.406
C -0.472 1.204 0.080
C -0.108 0.357 -1.027
C -0.174 0.599 -2.370
C 0.305 -0.576 -3.023
C 0.627 -1.445 -2.035
O 0.384 -0.899 -0.814
H -0.296 0.464 4.039
H 0.385 -1.248 3.903
H 0.383 -1.066 1.469
H -0.750 1.760 2.059
H -0.844 2.169 -0.239
H -0.525 1.508 -2.825
H 0.395 -0.752 -4.080
H 1.021 -2.444 -2.030

17
C=C/C=C\c1ccco1 conformer 2, 0.044 eV
C -0.184 -3.178 -1.023
C -0.024 -1.943 -0.528
C -0.659 -1.498 0.697
C -0.649 -0.246 1.196
C -0.088 0.936 0.581
C 0.200 1.336 -0.693
C 0.697 2.671 -0.601
C 0.670 2.992 0.715
O 0.192 1.957 1.450
H 0.321 -3.494 -1.923
H -0.829 -3.896 -0.534
H 0.630 -1.249 -1.039
H -1.171 -2.261 1.272
H -1.106 -0.072 2.161
H 0.037 0.767 -1.590
H 1.020 3.307 -1.406
H 0.943 3.872 1.266

17
C=C/C=C\c1ccco1 conformer 3, 0.058 eV
C 1.866 -2.758 0.758
C 1.130 -1.680 0.453
C 1.461 -0.351 0.925
C 0.796 0.797 0.689
C -0.405 1.020 -0.084
C -1.288 0.279 -0.820
C -2.270 1.184 -1.321
C -1.921 2.410 -0.860
O -0.797 2.334 -0.109
H 1.603 -3.740 0.397
H 2.749 -2.672 1.377
H 0.255 -1.805 -0.167
H 2.351 -0.283 1.540
H 1.190 1.705 1.125
H -1.257 -0.780 -0.991
H -3.117 0.951 -1.941
H -2.348 3.389 -0.972

17
C=C/C=C\c1ccco1 conformer 4, 0.223 eV
C -0.079 2.395 -0.738
C -0.666 2.242 0.452
C -1.517 1.115 0.843
C -1.306 -0.205 0.688
C -0.153 -0.916 0.178
C 1.102 -0.616 -0.272
C 1.747 -1.858 -0.548
C 0.843 -2.826 -0.256
O -0.313 -2.279 0.187
H -0.182 1.652 -1.516
H 0.501 3.279 -0.960
H -0.578 3.039 1.182
H -2.438 1.390 1.345
H -2.086 -0.872 1.033
H 1.513 0.368 -0.386
H 2.745 -2.008 -0.919
H 0.867 -3.898 -0.312

## C=CC/C=C/C#CC

- 1: C1-C2-C3-C4 -116°; C2-C3-C4-C5 -117° | 0.000
- 2: C1-C2-C3-C4 10°; C2-C3-C4-C5 -117° | 0.004
- 3: C1-C2-C3-C4 117°; C2-C3-C4-C5 -11° | 0.007
- 4: C1-C2-C3-C4 -121°; C2-C3-C4-C5 120° | 0.021

18
C=CC/C=C/C#CC conformer 1, 0.000 eV
C 3.221 -0.855 2.043
C 2.391 0.043 1.517
C 0.928 0.136 1.845
C 0.081 -0.151 0.642
C -0.747 0.741 0.083
C -1.534 0.474 -1.075
C -2.214 0.279 -2.056
C -3.028 0.024 -3.239
H 2.874 -1.580 2.768
H 4.265 -0.889 1.765
H 2.762 0.753 0.786
H 0.694 1.136 2.217
H 0.697 -0.575 2.641
H 0.177 -1.135 0.199
H -0.839 1.729 0.521
H -2.846 -0.979 -3.620
H -4.087 0.112 -3.006
H -2.795 0.735 -4.030

18
C=CC/C=C/C#CC conformer 2, 0.004 eV
C 0.625 -0.526 2.991
C -0.692 -0.333 2.970
C -1.515 -0.078 1.736
C -0.775 -0.283 0.456
C -0.540 0.692 -0.432
C 0.167 0.498 -1.655
C 0.762 0.364 -2.698
C 1.473 0.188 -3.960
H 1.216 -0.509 2.086
H 1.144 -0.699 3.922
H -1.242 -0.350 3.905
H -2.383 -0.744 1.763
H -1.915 0.938 1.774
H -0.402 -1.280 0.252
H -0.901 1.694 -0.229
H 2.342 0.842 -4.009
H 0.824 0.423 -4.802
H 1.813 -0.840 -4.070

18
C=CC/C=C/C#CC conformer 3, 0.007 eV
C 0.616 -3.294 -1.280
C -0.240 -2.619 -0.515
C 0.092 -2.064 0.834
C 0.015 -0.567 0.926
C -0.108 0.256 -0.123
C -0.166 1.676 -0.003
C -0.215 2.882 0.064
C -0.269 4.337 0.151
H 1.632 -3.476 -0.956
H 0.324 -3.681 -2.246
H -1.249 -2.446 -0.872
H -0.593 -2.486 1.576
H 1.093 -2.392 1.129
H 0.075 -0.139 1.920
H -0.158 -0.153 -1.125
H -1.224 4.711 -0.215
H 0.522 4.788 -0.446
H -0.147 4.667 1.181

18
C=CC/C=C/C#CC conformer 4, 0.021 eV
C 2.395 0.134 2.911
C 2.012 0.881 1.877
C 0.587 1.259 1.592
C 0.140 0.777 0.246
C -0.878 -0.073 0.062
C -1.299 -0.544 -1.216
C -1.676 -0.963 -2.286
C -2.122 -1.464 -3.582
H 1.675 -0.247 3.623
H 3.434 -0.114 3.072
H 2.757 1.244 1.177
H 0.498 2.349 1.624
H -0.065 0.855 2.368
H 0.689 1.133 -0.619
H -1.427 -0.440 0.923
H -2.885 -2.229 -3.456
H -2.543 -0.659 -4.182
H -1.291 -1.899 -4.134